Calculated positions (Å), molecules relaxed and distorted. Atoms in the order of the SMILES, hydrogens last

# CC[C@](N)(C#N)CP(C)C

4.35 eV higher:
atom x y z
C1 2.73 2.06 -0.96
C2 1.79 1.37 0.13
C3 0.77 0.29 -0.47
N4 1.49 -0.73 -1.16
C5 -0.01 1.10 -1.48
N6 -0.82 1.67 -1.96
C7 -0.11 -0.36 0.58
P8 -1.40 -1.47 -0.02
C9 -1.60 -2.40 1.75
C10 -2.84 -0.44 -0.02
H11 2.03 2.56 -1.56
H12 3.41 1.27 -1.38
H13 3.44 2.64 -0.56
H14 2.36 0.69 0.71
H15 1.21 2.08 0.79
H16 0.77 -1.34 -1.41
H17 1.84 -0.33 -2.06
H18 -0.44 0.50 1.34
H19 0.70 -0.96 1.38
H20 -2.57 -3.06 1.64
H21 -0.91 -2.87 1.84
H22 -1.84 -1.54 2.47
H23 -2.78 0.27 -0.76
H24 -3.83 -1.00 -0.03
H25 -2.95 0.19 1.00

Relaxed:
atom x y z
C1 2.66 1.99 -0.88
C2 1.77 1.30 0.14
C3 0.75 0.33 -0.46
N4 1.44 -0.72 -1.19
C5 -0.16 1.11 -1.34
N6 -0.86 1.71 -2.05
C7 -0.08 -0.32 0.66
P8 -1.38 -1.50 0.08
C9 -1.67 -2.35 1.68
C10 -2.85 -0.41 0.06
H11 2.07 2.53 -1.62
H12 3.29 1.27 -1.41
H13 3.32 2.70 -0.39
H14 2.37 0.72 0.84
H15 1.22 2.05 0.72
H16 0.77 -1.41 -1.53
H17 1.91 -0.34 -2.01
H18 -0.52 0.45 1.29
H19 0.63 -0.90 1.26
H20 -2.55 -2.99 1.60
H21 -0.82 -2.99 1.92
H22 -1.83 -1.64 2.49
H23 -2.78 0.30 -0.77
H24 -3.74 -1.02 -0.09
H25 -2.96 0.14 1.00

# CO/C(CC(=O)O)=N\CS

1.72 eV higher:
atom x y z
C1 0.11 1.28 -2.12
O2 -0.19 0.08 -1.41
C3 0.14 -0.04 -0.11
C4 0.56 1.03 0.72
C5 1.23 0.98 2.04
O6 1.80 1.90 2.56
O7 0.90 -0.13 2.69
N8 -0.16 -1.11 0.52
C9 -0.86 -2.16 -0.18
S10 -2.65 -1.84 -0.31
H11 -0.40 2.14 -1.68
H12 1.19 1.47 -2.14
H13 -0.25 1.12 -3.13
H14 1.76 1.33 0.03
H15 0.22 2.00 0.49
H16 0.44 -0.73 2.05
H17 -0.71 -3.09 0.36
H18 -0.52 -2.28 -1.20
H19 -2.91 -2.02 0.99

Relaxed:
atom x y z
C1 0.11 1.28 -2.12
O2 -0.19 0.08 -1.41
C3 0.14 -0.04 -0.11
C4 0.84 1.10 0.56
C5 1.23 0.98 2.04
O6 1.80 1.90 2.56
O7 0.90 -0.13 2.69
N8 -0.16 -1.11 0.52
C9 -0.86 -2.16 -0.18
S10 -2.65 -1.84 -0.31
H11 -0.40 2.14 -1.68
H12 1.19 1.47 -2.14
H13 -0.25 1.12 -3.13
H14 1.76 1.33 0.03
H15 0.22 2.00 0.49
H16 0.44 -0.73 2.05
H17 -0.71 -3.09 0.36
H18 -0.52 -2.28 -1.20
H19 -2.91 -2.02 0.99

# C#CC/C=C/C=C/C=C\[N+](=O)[O-]

1.84 eV higher:
atom x y z
C1 1.42 -3.71 1.67
C2 0.42 -3.69 0.95
C3 -0.70 -3.54 0.28
C4 -1.03 -2.09 -0.28
C5 -0.31 -1.09 0.02
C6 -0.72 0.22 -0.50
C7 0.07 1.28 -0.34
C8 -0.50 2.58 -0.75
C9 0.13 3.81 -0.64
N10 1.39 4.16 0.11
O11 1.68 5.33 0.10
O12 2.02 3.25 0.51
H13 2.38 -3.71 2.21
H14 -1.57 -3.90 0.79
H15 -0.65 -4.23 -0.63
H16 -2.06 -2.13 -0.82
H17 0.56 -1.08 0.54
H18 -1.63 0.34 -1.07
H19 0.97 1.23 0.30
H20 -1.30 2.59 -1.35
H21 -0.35 4.75 -1.05

Relaxed:
atom x y z
C1 1.46 -3.74 1.66
C2 0.45 -3.67 1.01
C3 -0.77 -3.57 0.22
C4 -1.09 -2.19 -0.26
C5 -0.35 -1.09 -0.02
C6 -0.71 0.22 -0.51
C7 0.02 1.33 -0.27
C8 -0.41 2.61 -0.78
C9 0.13 3.83 -0.66
N10 1.35 4.13 0.06
O11 1.66 5.32 0.08
O12 1.99 3.23 0.59
H13 2.35 -3.81 2.24
H14 -1.61 -3.95 0.80
H15 -0.69 -4.24 -0.65
H16 -2.00 -2.09 -0.84
H17 0.56 -1.18 0.56
H18 -1.63 0.30 -1.09
H19 0.93 1.27 0.30
H20 -1.33 2.59 -1.36
H21 -0.30 4.71 -1.09

# C=C[C@H](C#CC)O/C=C/F

Relaxed:
atom x y z
C1 -2.72 -0.30 0.94
C2 -2.17 -0.66 -0.21
C3 -0.70 -0.59 -0.53
C4 0.10 0.06 0.51
C5 0.76 0.58 1.37
C6 1.57 1.24 2.39
O7 -0.61 0.11 -1.78
C8 0.57 0.01 -2.44
C9 1.68 -0.58 -2.02
F10 2.76 -0.59 -2.84
H11 -3.78 -0.39 1.10
H12 -2.12 0.10 1.74
H13 -2.77 -1.06 -1.02
H14 -0.33 -1.60 -0.69
H15 2.55 1.51 1.99
H16 1.72 0.57 3.24
H17 1.08 2.14 2.75
H18 0.53 0.49 -3.41
H19 1.87 -1.05 -1.07

2.62 eV higher:
atom x y z
C1 -2.72 -0.30 0.94
C2 -1.99 -0.54 0.03
C3 -0.70 -0.59 -0.53
C4 0.10 0.06 0.51
C5 0.76 0.58 1.37
C6 1.57 1.24 2.39
O7 -0.61 0.11 -1.78
C8 0.57 0.01 -2.44
C9 1.68 -0.58 -2.02
F10 2.76 -0.59 -2.84
H11 -3.78 -0.39 1.10
H12 -2.12 0.10 1.74
H13 -2.77 -1.06 -1.02
H14 -0.33 -1.60 -0.69
H15 2.55 1.51 1.99
H16 1.72 0.57 3.24
H17 1.08 2.14 2.75
H18 0.53 0.49 -3.41
H19 1.87 -1.05 -1.07

# N#Cc1ccc([C@H](O)CC(=O)CBr)cc1

Relaxed:
atom x y z
N1 2.35 5.21 1.78
C2 1.87 4.28 1.29
C3 1.28 3.11 0.70
C4 2.08 2.00 0.40
C5 1.50 0.88 -0.17
C6 0.13 0.84 -0.44
C7 -0.48 -0.41 -1.01
O8 -1.75 -0.10 -1.55
C9 -0.60 -1.48 0.08
C10 -1.12 -2.79 -0.45
O11 -1.64 -2.90 -1.54
C12 -0.98 -4.00 0.45
Br13 0.88 -4.55 0.45
C14 -0.66 1.95 -0.15
C15 -0.09 3.09 0.42
H16 3.13 2.03 0.61
H17 2.12 0.03 -0.40
H18 0.18 -0.79 -1.79
H19 -2.07 -0.92 -1.94
H20 -1.30 -1.13 0.85
H21 0.36 -1.64 0.58
H22 -1.24 -3.78 1.48
H23 -1.56 -4.83 0.06
H24 -1.71 1.93 -0.37
H25 -0.70 3.95 0.65

0.15 eV higher:
atom x y z
N1 2.35 5.21 1.78
C2 1.87 4.28 1.29
C3 1.28 3.11 0.70
C4 2.08 2.00 0.40
C5 1.50 0.88 -0.17
C6 0.13 0.84 -0.44
C7 -0.48 -0.41 -1.01
O8 -1.75 -0.10 -1.55
C9 -0.60 -1.48 0.08
C10 -1.12 -2.79 -0.45
O11 -1.64 -2.90 -1.54
C12 -0.98 -4.00 0.45
Br13 0.88 -4.55 0.45
C14 -0.66 1.95 -0.15
C15 -0.09 3.09 0.42
H16 3.13 2.03 0.61
H17 2.12 0.03 -0.40
H18 0.18 -0.79 -1.79
H19 -2.07 -0.92 -1.94
H20 -1.24 -1.16 0.78
H21 0.36 -1.64 0.58
H22 -1.24 -3.78 1.48
H23 -1.56 -4.83 0.06
H24 -1.71 1.93 -0.37
H25 -0.70 3.95 0.65

# C#CCC[C@H](Br)C(C)(C)C

Relaxed:
atom x y z
C1 0.90 -2.21 -3.04
C2 1.29 -2.16 -1.90
C3 1.72 -2.06 -0.51
C4 0.74 -1.25 0.35
C5 0.57 0.18 -0.12
Br6 2.29 1.12 0.17
C7 -0.60 0.96 0.50
C8 -1.90 0.27 0.06
C9 -0.64 2.39 -0.03
C10 -0.53 0.98 2.03
H11 0.57 -2.27 -4.05
H12 2.71 -1.60 -0.47
H13 1.82 -3.06 -0.09
H14 -0.23 -1.74 0.32
H15 1.09 -1.26 1.38
H16 0.46 0.21 -1.21
H17 -2.01 -0.73 0.49
H18 -1.95 0.18 -1.02
H19 -2.75 0.86 0.39
H20 0.22 2.97 0.32
H21 -1.55 2.88 0.31
H22 -0.63 2.40 -1.12
H23 0.40 1.43 2.37
H24 -0.60 -0.03 2.45
H25 -1.36 1.56 2.43

0.27 eV higher:
atom x y z
C1 0.90 -2.22 -3.03
C2 1.26 -2.17 -1.89
C3 1.69 -2.04 -0.51
C4 0.73 -1.23 0.36
C5 0.56 0.19 -0.12
Br6 2.29 1.11 0.14
C7 -0.61 0.96 0.50
C8 -1.90 0.28 0.05
C9 -0.63 2.36 -0.02
C10 -0.54 1.01 2.06
H11 0.58 -2.28 -4.08
H12 2.69 -1.61 -0.48
H13 1.81 -3.06 -0.11
H14 -0.24 -1.76 0.32
H15 1.08 -1.26 1.37
H16 0.45 0.21 -1.20
H17 -2.03 -0.72 0.48
H18 -1.94 0.18 -1.01
H19 -2.79 0.91 0.38
H20 0.26 2.97 0.32
H21 -1.55 2.91 0.30
H22 -0.63 2.41 -1.09
H23 0.39 1.45 2.37
H24 -0.58 -0.04 2.46
H25 -1.36 1.54 2.41